Conformers (computed, isolated molecules, atoms numbered as in the SMILES, hydrogens last, ±0.004 eV):

CC(=O)Nc1cccc(CC#N)c1

| conformer | shape | relative energy (eV) |
| --- | --- | --- |
| 1 | C1-C2-N4-C5 177°; C2-N4-C5-C6 -1°; C8-C9-C10-C11 180° | 0.000 |
| 2 | C1-C2-N4-C5 -179°; C2-N4-C5-C6 179°; C8-C9-C10-C11 3° | 0.001 |
| 3 | C1-C2-N4-C5 -3°; C2-N4-C5-C6 -138°; C8-C9-C10-C11 164° | 0.128 |
| 4 | C1-C2-N4-C5 -2°; C2-N4-C5-C6 -133°; C8-C9-C10-C11 61° | 0.170 |
| 5 | C1-C2-N4-C5 0°; C2-N4-C5-C6 -3°; C8-C9-C10-C11 90° | 0.228 |

C[C@@H]1C[C@H]1/N=C/c1ccc2ccc(P(C)C)c(OC(F)(F)F)c2c1

| conformer | shape | relative energy (eV) |
| --- | --- | --- |
| 1 | C3-C4-N5-C6 -147°; N5-C6-C7-C8 0°; C12-C13-P14-C15 59°; C13-C17-O18-C19 91°; C17-O18-C19-F20 -56° | 0.000 |
| 2 | C3-C4-N5-C6 -147°; N5-C6-C7-C8 -1°; C12-C13-P14-C15 -10°; C13-C17-O18-C19 96°; C17-O18-C19-F20 83° | 0.002 |
| 3 | C3-C4-N5-C6 -146°; N5-C6-C7-C8 1°; C12-C13-P14-C15 110°; C13-C17-O18-C19 -97°; C17-O18-C19-F20 44° | 0.002 |
| 4 | C3-C4-N5-C6 -144°; N5-C6-C7-C8 -176°; C12-C13-P14-C15 60°; C13-C17-O18-C19 91°; C17-O18-C19-F20 -179° | 0.059 |

CC(C)(C)/C=C(/O)CC#N

| conformer | shape | relative energy (eV) |
| --- | --- | --- |
| 1 | C1-C2-C5-C6 54°; C5-C6-O7-H21 6°; C5-C6-C8-C9 -104° | 0.000 |
| 2 | C1-C2-C5-C6 -58°; C5-C6-O7-H21 147°; C5-C6-C8-C9 -135° | 0.054 |

NC(=O)c1ccc(S(=O)(=O)CCl)c([C@@H](F)B(O)O)n1

| conformer | shape | relative energy (eV) |
| --- | --- | --- |
| 1 | H20-N1-C2-O3 180°; N1-C2-C4-C5 -179°; C6-C7-S8-O9 -145°; C7-S8-C11-Cl12 -61°; C7-C13-C14-F15 144°; hydrogen bond O17-H···O9 1.93 Å | 0.000 |
| 2 | H20-N1-C2-O3 175°; N1-C2-C4-C5 178°; C6-C7-S8-O9 10°; C7-S8-C11-Cl12 56°; C7-C13-C14-F15 -37° | 0.072 |
| 3 | H20-N1-C2-O3 180°; N1-C2-C4-C5 -180°; C6-C7-S8-O9 -143°; C7-S8-C11-Cl12 175°; C7-C13-C14-F15 143°; hydrogen bond O18-H···O9 1.93 Å | 0.079 |
| 4 | H20-N1-C2-O3 -3°; N1-C2-C4-C5 -178°; C6-C7-S8-O9 10°; C7-S8-C11-Cl12 60°; C7-C13-C14-F15 128° | 0.268 |